## Conformers (calculated, gas phase, atoms numbered as in the SMILES, hydrogens last, from a machine-learned potential, ±0.1 kcal/mol)

### CC(=O)c1c[nH]nc1COc1cnc2ccnnc2c1

conformer: shape | relative energy (kcal/mol)
1: C1-C2-C4-C5 -175°; N7-C8-C9-O10 -115°; C8-C9-O10-C11 75°; C9-O10-C11-C12 179° | 0.00
2: C1-C2-C4-C5 -7°; N7-C8-C9-O10 112°; C8-C9-O10-C11 -74°; C9-O10-C11-C12 179° | 0.02
3: C1-C2-C4-C5 3°; N7-C8-C9-O10 -8°; C8-C9-O10-C11 -74°; C9-O10-C11-C12 -178° | 0.14
4: C1-C2-C4-C5 -5°; N7-C8-C9-O10 108°; C8-C9-O10-C11 170°; C9-O10-C11-C12 -174° | 0.28
5: C1-C2-C4-C5 -4°; N7-C8-C9-O10 106°; C8-C9-O10-C11 176°; C9-O10-C11-C12 -177° | 0.28

### CC(=O)c1c[nH]nn1

conformer: shape; relative energy (kcal/mol)
1: C1-C2-C4-C5 -180°; 0.00
2: C1-C2-C4-C5 1°; 4.78

### CC(=O)c1cc(B(O)O)c(Br)cn1

conformer: shape | relative energy (kcal/mol)
1: C1-C2-C4-C5 180°; C5-C6-B7-O8 -180°; C6-B7-O8-H18 0°; C6-B7-O9-H19 180° | 0.00
2: C1-C2-C4-C5 6°; C5-C6-B7-O8 -4°; C6-B7-O8-H18 179°; C6-B7-O9-H19 -180° | 10.57